Computed conformers (isolated molecules, atoms numbered as in the SMILES, hydrogens last, ±0.1 kcal/mol)

C=C[C@@H](O/C=C/c1ccc(C#N)cc1)C(N)=O

conformer: shape | energy above the lowest (kcal/mol)
1: C1-C2-C3-O4 2°; C2-C3-O4-C5 -85°; C3-O4-C5-C6 11°; C5-C6-C7-C8 27°; C2-C3-C15-N16 -119° | 0.00
2: C1-C2-C3-O4 134°; C2-C3-O4-C5 -167°; C3-O4-C5-C6 -4°; C5-C6-C7-C8 -20°; C2-C3-C15-N16 -84° | 0.30
3: C1-C2-C3-O4 1°; C2-C3-O4-C5 -82°; C3-O4-C5-C6 173°; C5-C6-C7-C8 -13°; C2-C3-C15-N16 -119° | 0.50
4: C1-C2-C3-O4 2°; C2-C3-O4-C5 -163°; C3-O4-C5-C6 179°; C5-C6-C7-C8 160°; C2-C3-C15-N16 -105° | 0.90
5: C1-C2-C3-O4 125°; C2-C3-O4-C5 -68°; C3-O4-C5-C6 178°; C5-C6-C7-C8 8°; C2-C3-C15-N16 -109° | 1.44

C=C[C@@H](O/C=C\c1ccc(C#N)cc1)C(N)=O

1: C1-C2-C3-O4 3°; C2-C3-O4-C5 -86°; C3-O4-C5-C6 170°; C5-C6-C7-C8 169°; C2-C3-C15-N16 -125° | 0.00
2: C1-C2-C3-O4 7°; C2-C3-O4-C5 -155°; C3-O4-C5-C6 -162°; C5-C6-C7-C8 -8°; C2-C3-C15-N16 -110° | 0.09
3: C1-C2-C3-O4 6°; C2-C3-O4-C5 -156°; C3-O4-C5-C6 -165°; C5-C6-C7-C8 -5°; C2-C3-C15-N16 -109° | 0.10
4: C1-C2-C3-O4 122°; C2-C3-O4-C5 -75°; C3-O4-C5-C6 173°; C5-C6-C7-C8 166°; C2-C3-C15-N16 -123° | 1.39

C=C[C@@H](O/C=C\c1ccc(C#N)cc1)S(C)(=O)=O

1: C1-C2-C3-O4 4°; C2-C3-O4-C5 -156°; C3-O4-C5-C6 -170°; C5-C6-C7-C8 -2°; C2-C3-S15-C16 -67° | 0.00
2: C1-C2-C3-O4 4°; C2-C3-O4-C5 -156°; C3-O4-C5-C6 -173°; C5-C6-C7-C8 -2°; C2-C3-S15-C16 -67° | 0.00
3: C1-C2-C3-O4 -1°; C2-C3-O4-C5 -92°; C3-O4-C5-C6 -162°; C5-C6-C7-C8 30°; C2-C3-S15-C16 -65° | 1.47
4: C1-C2-C3-O4 156°; C2-C3-O4-C5 -158°; C3-O4-C5-C6 -171°; C5-C6-C7-C8 169°; C2-C3-S15-C16 -57° | 1.68

C=C[C@@H](O/C=C/c1ccc(C#N)cc1)[Si](C)(C)C

1: C1-C2-C3-O4 148°; C2-C3-O4-C5 -71°; C3-O4-C5-C6 -1°; C5-C6-C7-C8 165°; C2-C3-Si15-C16 -176° | 0.00
2: C1-C2-C3-O4 -12°; C2-C3-O4-C5 -72°; C3-O4-C5-C6 174°; C5-C6-C7-C8 -17°; C2-C3-Si15-C16 173° | 0.12
3: C1-C2-C3-O4 -10°; C2-C3-O4-C5 -144°; C3-O4-C5-C6 -6°; C5-C6-C7-C8 157°; C2-C3-Si15-C16 -65° | 1.42
4: C1-C2-C3-O4 141°; C2-C3-O4-C5 -150°; C3-O4-C5-C6 0°; C5-C6-C7-C8 18°; C2-C3-Si15-C16 -48° | 1.94